Computed tautomers (isolated molecules, 298.15 K, ±0.5 kcal/mol)

| tautomer A | tautomer B | ΔH (A to B) (kcal/mol) | ΔG (A to B) (kcal/mol) |
| --- | --- | --- | --- |
| CC(=O)OC1=C(O)NC1 | CC(=O)OC1CNC1=O | -28.0 | -28.6 |
| C=C(O)OC1CNC1=O | CC(=O)OC1CNC1=O | -24.7 | -26.3 |
| C=C(O)OC1CN=C1O | CC(=O)OC1CNC1=O | -40.9 | -41.9 |
| CC(=O)OC1CN=C1O | CC(=O)OC1CNC1=O | -13.8 | -14.7 |
| CCC1C(=O)NC(O)=C1P(C)C | CCC1C(=O)NC(=O)C1P(C)C | -18.9 | -18.4 |
| CCC1C(O)=NC(O)=C1P(C)C | CCC1C(=O)NC(=O)C1P(C)C | -30.9 | -30.7 |
| CCC1=C(O)N=C(O)C1P(C)C | CCC1C(=O)NC(=O)C1P(C)C | -31.8 | -31.0 |
| CCC1C(O)=NC(=O)C1P(C)C | CCC1C(=O)NC(=O)C1P(C)C | -16.0 | -15.9 |
| C=C(O)OCN=C(O)OCC(C)C | CC(=O)OCNC(=O)OCC(C)C | -47.1 | -48.0 |
| C=C(O)OCNC(=O)OCC(C)C | CC(=O)OCNC(=O)OCC(C)C | -26.2 | -27.5 |
| CC(=O)OCN=C(O)OCC(C)C | CC(=O)OCNC(=O)OCC(C)C | -21.8 | -21.5 |
| C=C(O)CC#CCOC | COCC#CCC(C)=O | -11.1 | -11.8 |
| COCC#CC=C(C)O | COCC#CCC(C)=O | -2.2 | -2.8 |
| C=CC1=NC=CC(=O)C1 | C=Cc1cc(O)ccn1 | -16.8 | -16.1 |
| C=Cc1cc(=O)cc[nH]1 | C=Cc1cc(O)ccn1 | -3.4 | -3.0 |
| C=C(O)N=C(C)COC=COC(=C)O | C=C(COC=COC(C)=O)NC(C)=O | -47.9 | -48.9 |
| C=C(COC=COC(=C)O)NC(C)=O | C=C(COC=COC(C)=O)NC(C)=O | -27.9 | -27.7 |
| C=C(O)NC(=C)COC=COC(=C)O | C=C(COC=COC(C)=O)NC(C)=O | -52.5 | -52.9 |
| C=C(O)N=C(C)COC=COC(C)=O | C=C(COC=COC(C)=O)NC(C)=O | -18.6 | -19.2 |
| C=C(O)C1(S)CCCCNC1 | CC(=O)C1(S)CCCCNC1 | -9.2 | -10.3 |
| CC(C)C1=CC=CCC1=O | CC(C)C1C=CC=CC1=O | 2.2 | 2.4 |
| CC(C)c1ccccc1O | CC(C)C1C=CC=CC1=O | 18.3 | 17.9 |
| N=C(O)c1cccc(OCC2CC2)c1 | NC(=O)c1cccc(OCC2CC2)c1 | -11.7 | -12.0 |
| C=C(O)c1nncs1 | CC(=O)c1nncs1 | -9.2 | -10.1 |
| O=C1C=CC=C(S(=O)(=O)NC=C(O)O)C1 | O=C(O)CNS(=O)(=O)c1cccc(O)c1 | -37.5 | -36.9 |
| O=S(=O)(NC=C(O)O)c1cccc(O)c1 | O=C(O)CNS(=O)(=O)c1cccc(O)c1 | -22.0 | -21.8 |
| O=C(O)CNS(=O)(=O)C1=CC=CC(=O)C1 | O=C(O)CNS(=O)(=O)c1cccc(O)c1 | -17.1 | -16.6 |
| CC(O)=C(N)C(O)=NCC(F)(F)F | CC(=O)C(N)C(=O)NCC(F)(F)F | -11.5 | -12.4 |
| CC(=O)C(N)=C(O)NCC(F)(F)F | CC(=O)C(N)C(=O)NCC(F)(F)F | -6.2 | -6.9 |
| CC(O)C(=N)C(=O)NCC(F)(F)F | CC(=O)C(N)C(=O)NCC(F)(F)F | -8.6 | -9.0 |
| C=C(O)C(N)C(=O)NCC(F)(F)F | CC(=O)C(N)C(=O)NCC(F)(F)F | -11.3 | -12.5 |